**Geometry, computed (gas phase, Å, at the energy minimum)**

**COC(=O)[C@@H]1[C@@H]2[C@H](C(=O)OC)CC[C@@]2(O)[C@@H]1N, C11H17NO5**

34
C11H17NO5
O -1.5688 0.3991 -0.2669
H -1.0338 1.1482 0.0426
H -1.3609 -1.0799 2.7605
H 1.8376 0.6892 -3.7655
H 0.4099 1.6088 -3.2583
H -2.7966 0.7653 2.8319
H 1.1322 -2.2934 -0.8731
H 2.3297 3.3520 1.6262
H 0.9988 -0.5641 2.5769
C -2.1083 -1.8482 -0.0736
H -0.0074 -2.1562 1.1992
O 1.5321 0.4667 -1.2138
C 0.7536 0.6717 -3.6886
O 0.3276 -0.4258 -2.8750
C 0.3273 -1.5614 -0.7839
H -3.0661 -1.5724 -0.5078
C -1.4030 -0.6987 0.6105
C 2.7898 2.4802 1.1695
O 2.1785 1.2802 1.6628
H -0.9410 -3.2863 -1.2718
C 0.8839 1.1709 1.3909
C 0.0287 -1.2040 0.6637
C -1.0531 -2.2075 -1.1812
H -2.2523 -2.6820 0.6130
N -1.8140 0.9315 2.6647
C 0.3526 -0.1738 1.7960
H -1.3697 -1.8259 -2.1462
H 2.6747 2.5241 0.0901
H -1.7328 1.7248 2.0432
C -1.1960 -0.2319 2.0952
O 0.2356 2.0725 0.8971
C 0.7756 -0.3855 -1.6162
H 3.8345 2.4057 1.4471
H 0.3011 0.5060 -4.6593

Rotational constants (GHz): 0.596, 0.504, 0.334

**COC(=O)[C@@H]1CC[C@@]23CCC[C@@H]2CNC[C@@H]3O1, C13H21NO3**

38
C13H21NO3
C 1.2498 2.9226 1.2890
H -2.1512 0.4362 1.0889
H -0.0370 -3.0852 1.6069
H 1.1855 -1.1732 0.9182
C -0.1132 -2.9097 0.5348
H -0.6076 1.5001 2.6666
H 0.0516 1.0917 -3.0056
H 0.8871 -0.3541 -2.4238
O 0.6175 1.3993 -0.4571
O 1.0003 3.8167 2.0593
C -1.1824 -0.0461 1.2516
C -1.5964 -2.8443 0.0996
H -0.4541 -2.4653 -2.2218
C -1.7166 -1.5609 -0.7276
H -2.1641 -2.4055 -2.6489
O 2.4792 2.5989 0.8892
H 1.1050 -1.6463 -0.7553
C -0.1915 0.9764 1.8059
C -1.3573 -1.8360 -2.1865
H -2.7192 -1.1289 -0.6939
H 0.4119 -3.7293 0.0470
N -1.1872 -0.5890 -2.9208
H 0.7220 0.4782 2.1347
H -0.6912 2.6410 0.5318
H -1.3415 1.1716 -1.0442
C -0.4150 0.5812 -0.9890
H 4.4355 3.0561 1.0159
H 3.3464 4.4623 1.1850
H 3.5247 3.3249 2.5297
C 0.1804 2.0080 0.7380
H -1.8987 -3.7194 -0.4766
C -0.0663 0.1899 -2.4067
H -1.3383 -0.8409 1.9837
C 0.5119 -1.5502 0.1523
C 3.5107 3.4207 1.4471
H -2.2502 -2.7961 0.9695
H -1.0529 -0.7799 -3.9036
C -0.6877 -0.6157 -0.0833

Rotational constants (GHz): 0.968, 0.288, 0.262